Proton affinities (computed, isolated molecules, 298.15 K, machine-learned potential, ±0.02 eV)

**C#CNC(=O)c1nc(C#C)c[nH]1**

ion formed: atom, proton affinity (eV)
C#CNC(=O)c1[nH]cc(C#C)[nH+]1: N, 9.450
C#CNC(=[OH+])c1nc(C#C)c[nH]1: O, 8.907

**C#CCOC(=O)C(O)O**

C#CCOC(=[OH+])C(O)O: O, 8.500
C#CC[OH+]C(=O)C(O)O: O, 7.756

**Cc1ccc(C(O)(C#N)CC2CCC2)cc1**

Cc1ccc(C(O)(C#[NH+])CC2CCC2)cc1: N, 8.435